Conformers (calculated, isolated molecules, atoms numbered as in the SMILES, hydrogens last, ±0.004 eV)

**COc1ccc([C@H]2C(=O)OC[C@H]2C2CCC2)cc1**

conformer: shape | relative energy (eV)
1: C1-O2-C3-C4 -180°; C5-C6-C7-C8 160°; C11-C12-C13-C14 -167° | 0.000
2: C1-O2-C3-C4 -1°; C5-C6-C7-C8 -32°; C11-C12-C13-C14 -170° | 0.022
3: C1-O2-C3-C4 2°; C5-C6-C7-C8 -33°; C11-C12-C13-C14 -168° | 0.063
4: C1-O2-C3-C4 1°; C5-C6-C7-C8 -33°; C11-C12-C13-C14 -61° | 0.071

**COc1ccc([C@H]2C(=O)OC[C@@H]2C2CCC2)cc1**

1: C1-O2-C3-C4 179°; C5-C6-C7-C8 -51°; C11-C12-C13-C14 173° | 0.000
2: C1-O2-C3-C4 -179°; C5-C6-C7-C8 166°; C11-C12-C13-C14 176° | 0.026
3: C1-O2-C3-C4 -179°; C5-C6-C7-C8 141°; C11-C12-C13-C14 -59° | 0.033
4: C1-O2-C3-C4 -1°; C5-C6-C7-C8 137°; C11-C12-C13-C14 49° | 0.034
5: C1-O2-C3-C4 -1°; C5-C6-C7-C8 157°; C11-C12-C13-C14 176° | 0.038

**COc1ccc([C@H]2C(=O)OC[C@H]2N)cc1**

1: C1-O2-C3-C4 -178°; C5-C6-C7-C8 154°; C11-C12-N13-H25 -72° | 0.000
2: C1-O2-C3-C4 -1°; C5-C6-C7-C8 152°; C11-C12-N13-H25 169° | 0.010
3: C1-O2-C3-C4 0°; C5-C6-C7-C8 -29°; C11-C12-N13-H25 -168° | 0.014
4: C1-O2-C3-C4 178°; C5-C6-C7-C8 -32°; C11-C12-N13-H25 73° | 0.022